Relaxed molecules, calculated positions (Å). Atoms in the order of the SMILES, hydrogens last

C=CO[C@H](/C=C\[C@@H]1CO1)CC#N:

atom x y z
C1 2.810 -0.536 -0.776
C2 2.544 -1.283 0.296
O3 1.352 -1.462 0.918
C4 0.231 -0.786 0.361
C5 0.288 0.678 0.702
C6 -0.191 1.687 -0.026
C7 -0.895 1.584 -1.324
C8 -2.356 1.480 -1.385
O9 -1.528 0.343 -1.649
C10 -0.998 -1.471 0.956
C11 -1.123 -1.242 2.395
N12 -1.228 -1.043 3.529
H13 2.074 0.065 -1.284
H14 3.821 -0.527 -1.150
H15 3.310 -1.859 0.795
H16 0.206 -0.946 -0.716
H17 0.760 0.895 1.653
H18 -0.066 2.698 0.345
H19 -0.402 2.054 -2.170
H20 -2.884 1.866 -2.245
H21 -2.909 1.431 -0.455
H22 -0.933 -2.542 0.772
H23 -1.884 -1.084 0.455

COc1ccc(CC(=O)[C@H](O)B(O)O)cc1:

atom x y z
C1 0.822 4.200 -1.091
O2 0.841 3.503 0.139
C3 0.945 2.150 0.077
C4 1.053 1.420 -1.103
C5 1.148 0.029 -1.045
C6 1.148 -0.644 0.168
C7 1.220 -2.154 0.242
C8 -0.097 -2.641 0.786
O9 -0.240 -2.973 1.950
C10 -1.313 -2.583 -0.112
O11 -0.986 -2.388 -1.475
B12 -2.310 -1.487 0.479
O13 -2.584 -1.393 1.797
O14 -2.876 -0.650 -0.431
C15 1.039 0.106 1.344
C16 0.941 1.484 1.305
H17 -0.024 3.890 -1.708
H18 0.717 5.250 -0.837
H19 1.749 4.050 -1.646
H20 1.062 1.911 -2.064
H21 1.217 -0.534 -1.966
H22 2.002 -2.477 0.925
H23 1.391 -2.565 -0.751
H24 -1.804 -3.556 0.012
H25 -1.473 -1.618 -1.779
H26 -2.034 -2.006 2.303
H27 -3.442 0.011 -0.027
H28 1.029 -0.403 2.300
H29 0.858 2.067 2.210

Nc1ccc(C[C@H](O)[C@@H](O)CCO)cc1:

atom x y z
N1 0.417 4.321 -1.498
C2 0.645 3.124 -0.809
C3 -0.101 2.800 0.323
C4 0.178 1.639 1.036
C5 1.197 0.769 0.651
C6 1.462 -0.499 1.418
C7 1.157 -1.789 0.659
O8 2.190 -1.983 -0.293
C9 -0.185 -1.797 -0.055
O10 -0.194 -3.014 -0.798
C11 -1.373 -1.719 0.892
C12 -2.673 -1.436 0.169
O13 -2.905 -2.488 -0.772
C14 1.944 1.108 -0.481
C15 1.675 2.264 -1.199
H16 -0.524 4.668 -1.413
H17 0.707 4.299 -2.462
H18 -0.891 3.462 0.652
H19 -0.411 1.413 1.916
H20 2.513 -0.555 1.705
H21 0.884 -0.488 2.344
H22 1.159 -2.621 1.375
H23 1.870 -2.666 -0.891
H24 -0.210 -0.946 -0.744
H25 -1.082 -3.116 -1.156
H26 -1.449 -2.655 1.447
H27 -1.220 -0.911 1.610
H28 -3.499 -1.383 0.881
H29 -2.599 -0.478 -0.352
H30 -3.689 -2.279 -1.281
H31 2.736 0.449 -0.805
H32 2.271 2.508 -2.068

C=C[C@H](C#N)C[C@@H](C=C)OC(F)(F)F:

atom x y z
C1 0.091 -3.753 0.425
C2 -0.656 -2.658 0.534
C3 -0.075 -1.276 0.663
C4 -0.540 -0.639 1.905
N5 -0.917 -0.111 2.862
C6 -0.445 -0.403 -0.545
C7 0.070 1.025 -0.432
C8 1.558 1.107 -0.337
C9 2.192 1.496 0.768
O10 -0.329 1.715 -1.645
C11 -1.272 2.647 -1.485
F12 -0.896 3.629 -0.660
F13 -2.408 2.144 -0.980
F14 -1.542 3.174 -2.664
H15 -0.360 -4.728 0.313
H16 1.172 -3.702 0.449
H17 -1.738 -2.723 0.516
H18 1.013 -1.350 0.734
H19 -1.529 -0.375 -0.658
H20 -0.027 -0.866 -1.439
H21 -0.380 1.518 0.430
H22 2.107 0.808 -1.222
H23 3.270 1.520 0.816
H24 1.643 1.801 1.649

CP(C)/C=C/[C@H]1C[C@@H]1CO:

atom x y z
C1 -1.325 -0.195 3.275
P2 -0.052 0.944 2.596
C3 1.444 0.046 3.182
C4 -0.063 0.386 0.872
C5 -0.085 1.250 -0.149
C6 -0.052 0.906 -1.588
C7 1.274 0.605 -2.256
C8 0.253 -0.480 -2.082
C9 -0.495 -0.982 -3.279
O10 -1.775 -1.490 -2.940
H11 -2.311 0.106 2.925
H12 -1.143 -1.230 2.978
H13 -1.317 -0.135 4.363
H14 1.430 -1.003 2.885
H15 2.336 0.520 2.777
H16 1.492 0.104 4.270
H17 -0.051 -0.685 0.675
H18 -0.113 2.311 0.078
H19 -0.736 1.481 -2.204
H20 1.437 0.996 -3.250
H21 2.144 0.580 -1.618
H22 0.467 -1.227 -1.330
H23 -0.578 -0.177 -4.018
H24 0.036 -1.809 -3.748
H25 -2.219 -0.824 -2.412

CC#C/C=C/C=C\C(C)=O:

atom x y z
C1 1.785 -4.681 -0.548
C2 1.709 -3.227 -0.493
C3 1.638 -2.020 -0.443
C4 1.597 -0.602 -0.388
C5 0.482 0.111 -0.120
C6 0.536 1.554 -0.082
C7 -0.476 2.409 0.177
C8 -1.878 2.044 0.483
C9 -2.800 3.207 0.752
O10 -2.282 0.896 0.524
H11 2.449 -5.059 0.227
H12 2.169 -5.009 -1.513
H13 0.802 -5.125 -0.402
H14 2.528 -0.079 -0.575
H15 -0.459 -0.380 0.070
H16 1.510 1.989 -0.286
H17 -0.258 3.470 0.167
H18 -2.818 3.875 -0.110
H19 -3.800 2.844 0.961
H20 -2.430 3.784 1.600